# Geometry, calculated (gas phase, Å, at the energy minimum)

## CC(=O)NCC(=O)OC(=O)CCC#N, C8H10N2O4

Rotational constants (GHz): 0.877, 0.641, 0.448

24
CC(=O)NCC(=O)OC(=O)CCC#N
H 0.0798 -0.7360 3.1617
O 1.6168 1.2825 3.0280
H -0.0971 -3.7577 0.0575
O 1.2659 1.2225 0.8160
N -2.0929 -0.4393 -1.7974
H 1.2141 0.7411 -1.6235
C 0.2416 1.6318 0.0424
H -1.2954 -0.8586 0.6306
H -0.3635 1.7049 -3.3434
C -1.4769 0.5068 -2.0459
C -0.6356 1.6792 -2.2904
O 1.5680 -1.9229 1.3693
C -0.1894 -0.1276 2.3008
H -1.0819 0.4475 2.5312
H -0.7212 -2.4203 -0.9233
O -0.8266 1.9801 0.4702
H -1.2200 2.5683 -2.0626
N -0.4387 -0.9486 1.1489
C 0.5031 -1.8639 0.7803
H 0.9970 -2.8886 -1.0085
C 0.1348 -2.7777 -0.3568
C 0.6151 1.6260 -1.4164
C 0.9590 0.8551 2.1411
H 1.2439 2.4953 -1.6097

## C1C[C@H]2CNC[C@H]3CC[C@]23CN1, C10H18N2

Rotational constants (GHz): 1.339, 0.984, 0.724

30
C1C[C@H]2CNC[C@H]3CC[C@]23CN1
H -2.8856 0.4711 -2.0842
H 0.0766 -2.0244 -0.1847
N -1.3169 -0.7857 2.0245
C -0.2183 0.0644 -0.5159
H 0.6455 -0.1237 2.1368
C 0.1055 -0.9612 1.6933
C 2.6024 0.3133 0.2101
N 1.8985 1.3790 -0.4961
H -1.9293 1.8240 -1.4527
C 0.4875 -1.0816 0.1941
H 0.4053 1.6042 0.9070
C -2.0269 0.2519 1.2525
H -1.6865 1.2343 1.5839
C -1.9863 0.7407 -1.5352
C 0.4768 1.3890 -0.1598
H 3.6472 0.3249 -0.1003
H -0.0118 0.7169 -2.6891
H 2.2137 -1.3839 -1.0412
H 2.5884 0.5659 1.2724
H 2.0042 1.2441 -1.4954
H 2.4828 -1.8033 0.6448
H -3.0877 0.1763 1.4912
H 0.0084 2.2253 -0.6784
C -0.6312 0.1274 -2.0125
H 0.4469 -1.8542 2.2192
H -1.7927 -1.6659 1.8674
H -2.0143 -1.0340 -0.3971
C -1.7174 0.0057 -0.2055
C 2.0010 -1.0744 -0.0138
H -0.7858 -0.8661 -2.4351

## CC(=O)C/C=N/C(=O)CF, C6H8FNO2

Rotational constants (GHz): 3.673, 0.487, 0.465

18
CC(=O)C/C=N/C(=O)CF
C 1.6515 0.4493 1.1168
C 1.0496 0.7916 -0.2364
H -2.9760 -1.3845 0.3630
C 0.1411 -0.2838 -0.7216
H 0.5687 -1.2742 -0.8819
N -1.0927 -0.0559 -0.9310
H 2.0526 2.4105 1.8574
C 2.5838 1.4704 1.7070
C -3.1626 -1.2737 -0.7064
H 2.9717 1.1108 2.6542
H 3.4046 1.6702 1.0182
H 0.5109 1.7371 -0.1707
O 1.3797 -0.5879 1.6773
H 1.8708 0.9322 -0.9456
C -1.8435 -1.1510 -1.4296
F -3.8727 -2.3485 -1.1597
H -3.7372 -0.3614 -0.8673
O -1.5003 -1.8513 -2.3436

## CC(=O)C/C=N\C(=O)CF, C6H8FNO2

Rotational constants (GHz): 1.854, 1.086, 0.874

18
CC(=O)C/C=N\C(=O)CF
C 0.5872 1.0890 -2.0794
H 1.9821 -0.7040 2.0705
H 1.6015 1.1693 -2.4696
C -0.9807 -1.0877 0.6925
C 1.2034 -0.6332 1.3164
H -2.0135 0.5627 1.5398
H -0.0058 1.9483 -2.3744
H 2.5486 0.4709 0.0807
C -2.2376 -0.4623 1.2435
C 1.5918 -0.0470 -0.0142
C 0.5977 0.9548 -0.5864
N 0.0600 -1.0838 1.6411
O -0.1295 1.5978 0.1364
H 0.1463 0.1785 -2.4897
F -3.2299 -0.4631 0.3027
O -0.8961 -1.6022 -0.3954
H 1.7377 -0.8578 -0.7295
H -2.5632 -1.0302 2.1151

## CCC(=O)CC(=O)c1ccc(F)cc1, C11H11FO2

Rotational constants (GHz): 1.416, 0.345, 0.308

25
CCC(=O)CC(=O)c1ccc(F)cc1
H -0.6110 3.3828 -1.8172
H 3.1019 1.6934 -3.0759
H -1.9125 -0.8485 -0.8396
C 0.5657 0.2238 -1.3390
F 1.6058 3.7873 -3.0611
H 2.4688 -0.4854 -2.0046
C 0.0426 2.5249 -1.8582
H -0.0289 -0.1746 3.6144
H 0.2086 -2.0838 1.9595
O 1.0908 -1.9532 -0.5953
C 0.2449 -1.0898 -0.7202
H -1.4149 -2.5910 2.3194
C -0.6890 -1.0389 3.6495
C -0.3092 1.3104 -1.2821
H -1.3144 -2.4166 -0.2270
O -1.8041 0.2656 1.4334
C -0.7637 -1.7117 2.2923
C 1.2658 2.6226 -2.4946
H -1.2521 1.2295 -0.7610
C -1.3049 -0.8141 1.2098
C 2.1580 1.5639 -2.5685
H -0.3092 -1.7319 4.3972
H -1.6696 -0.6895 3.9634
C -1.1703 -1.3384 -0.2157
C 1.8010 0.3633 -1.9790

## N#Cc1cnc2c(c1)SC[C@]2(O)S, C8H6N2OS2

Rotational constants (GHz): 1.229, 0.425, 0.363

19
N#Cc1cnc2c(c1)SC[C@]2(O)S
C 1.0311 -1.6442 -0.7902
S 0.0432 2.3110 1.0081
C -1.6448 1.9714 0.4027
N -0.2293 -1.2451 -0.5973
H -2.4985 -0.7217 -1.0759
S -2.3039 -0.2289 1.8715
C 2.1287 -0.8607 -0.4298
H -2.0325 -1.4991 1.5456
H 2.7811 1.0223 0.4029
N 4.5259 -1.7500 -0.8488
C 3.4542 -1.3529 -0.6626
H -2.3627 2.3919 1.1017
O -2.6793 0.1798 -0.7820
C 0.6288 0.8125 0.3303
C 1.9361 0.4027 0.1402
C -0.3986 -0.0566 -0.0431
H 1.1792 -2.6140 -1.2437
C -1.7826 0.4570 0.2480
H -1.7762 2.4245 -0.5776